**Computed geometry (isolated molecules, Å, at the energy minimum)**

NS(=O)(=O)[C@H]1CCC[C@H](C(=O)Nc2ncns2)S1, C8H12N4O3S3

30
NS(=O)(=O)[C@H]1CCC[C@H](C(=O)Nc2ncns2)S1
N -0.581 4.069 4.447
H -0.786 0.396 2.005
H 1.345 -2.028 -3.186
O -1.726 -1.696 -1.419
O -0.572 -3.637 -2.470
C 0.803 1.063 -1.678
H 1.842 1.293 -1.435
C 0.086 0.616 -0.418
N -0.926 -3.619 -0.028
H 0.342 1.989 -2.020
H -1.098 -4.586 -0.258
S -0.728 -2.722 -1.384
H 1.511 -2.790 -0.815
H -1.433 2.837 5.882
C 0.727 0.002 -2.770
H -1.606 -3.227 0.605
N -1.088 1.843 4.046
C 0.071 1.703 0.639
C -1.060 2.928 4.874
C 1.415 -1.301 -2.376
H -0.318 -0.189 -3.022
S -0.097 3.863 2.878
O 0.476 2.831 0.447
N -0.473 1.341 1.843
C -0.582 2.217 2.899
C 0.872 -1.956 -1.106
H -0.950 0.357 -0.647
S 0.852 -0.865 0.329
H 2.473 -1.110 -2.193
H 1.208 0.380 -3.671

Rotational constants (GHz): 0.790, 0.155, 0.138

NS(=O)(=O)[C@H]1CCC[C@@H](C(=O)Nc2ncns2)S1, C8H12N4O3S3

30
NS(=O)(=O)[C@H]1CCC[C@@H](C(=O)Nc2ncns2)S1
N -1.931 3.226 -0.830
C 2.044 -1.336 -0.970
H -3.740 4.242 -1.241
C -3.096 3.421 -1.514
O -0.084 -0.050 -2.272
C 0.418 0.558 -1.345
N -3.428 2.615 -2.490
H 3.093 -1.509 -0.726
H 0.117 -2.099 -0.419
O -1.024 -1.471 3.132
S 1.944 0.620 1.019
H -2.005 -1.323 0.840
N -1.422 -0.498 0.871
H 2.501 0.747 -1.215
S -0.617 -0.383 2.298
H 1.393 -3.298 -0.419
S -2.237 1.475 -2.640
H 1.538 -0.645 2.912
C -1.342 2.179 -1.350
C 1.111 -0.709 1.908
C 1.160 -2.267 -0.152
H 2.414 -2.343 1.583
H -1.941 0.348 0.681
H 0.753 -2.812 1.905
O -0.713 0.973 2.728
H 1.904 -1.531 -2.032
N -0.142 1.710 -0.870
C 1.741 0.136 -0.718
H 0.218 2.134 -0.025
C 1.374 -2.108 1.350

Rotational constants (GHz): 0.546, 0.246, 0.208

NS(=O)(=O)[C@H]1CCC[C@@H](CCO)CC1, C9H19NO3S

33
NS(=O)(=O)[C@H]1CCC[C@@H](CCO)CC1
H 0.948 1.977 1.593
C -0.764 -0.760 0.290
H -0.108 -2.431 -0.915
H 0.280 -2.816 -4.379
H -1.017 -3.131 -3.363
H 1.156 -1.672 0.004
O 0.217 -0.351 -4.370
H -0.442 2.317 3.227
C -0.155 0.161 1.349
H 0.654 1.153 4.927
H -1.544 1.436 4.290
O -1.692 -0.810 -2.835
C -0.734 1.320 3.565
C -1.218 0.478 2.404
H -1.491 -0.221 -0.321
H -0.198 1.258 -1.751
H 2.244 0.592 -0.073
H -1.608 -0.461 2.802
C 0.727 -0.689 -1.838
C 1.443 1.279 -0.364
C 0.806 0.832 -1.682
C 0.268 -1.459 -0.596
H 0.647 -0.393 1.848
H -2.056 0.998 1.930
H -0.366 2.094 0.436
N -0.140 -2.643 -3.477
S -0.333 -1.022 -3.233
C 0.447 1.444 0.782
O 0.375 0.653 4.159
H 1.697 -1.071 -2.160
H 1.366 1.225 -2.528
H 1.920 2.245 -0.533
H -1.328 -1.535 0.814

Rotational constants (GHz): 1.525, 0.279, 0.262